Heats of reaction (calculated, isolated molecules, 298.15 K, ±1.7 to 4 kJ/mol):

reaction	heat of reaction (kJ/mol)	ΔG (kJ/mol)
COS(=O)(=O)OCC(F)(F)F + C (methane) = CC(F)(F)F + COS(=O)(=O)OC (dimethyl sulfate)	-10.9	-17.6
COS(=O)(=O)OCC(F)(F)F + O (water) = COS(=O)(=O)O + OCC(F)(F)F	4.2	-3.4
COS(=O)(=O)OCC(F)(F)F + ClCl (chlorine) = O=S(=O)(OCCl)OCC(F)(F)F + Cl (hydrogen chloride)	-106.5	-102.1
COS(=O)(=O)OCC(F)(F)F + O (water) = CO (methanol) + O=S(=O)(O)OCC(F)(F)F	26.2	20.0
CC(=O)COC(=O)C[Si](C)(C)C + O (water) = CC(O)(O)COC(=O)C[Si](C)(C)C	-29.0	22.9
CC(=O)COC(=O)C[Si](C)(C)C + C#N (hydrogen cyanide) = CC(O)(C#N)COC(=O)C[Si](C)(C)C	-52.9	-1.0
CC(=O)COC(=O)C[Si](C)(C)C + CN (methylamine) = CN=C(C)COC(=O)C[Si](C)(C)C + O (water)	7.9	15.7
CC(=O)COC(=O)C[Si](C)(C)C + ClCl (chlorine) = CC(=O)C(Cl)OC(=O)C[Si](C)(C)C + Cl (hydrogen chloride)	-112.6	-109.5
c1n[nH]c2c1COCO2 + ClCl (chlorine) = ClC1OCc2cn[nH]c2O1 + Cl (hydrogen chloride)	-134.5	-131.8
c1n[nH]c2c1COCO2 + ClCl (chlorine) = ClC1OCOc2[nH]ncc21 + Cl (hydrogen chloride)	-139.2	-136.8
c1n[nH]c2c1COCO2 + ClCl (chlorine) = Clc1n[nH]c2c1COCO2 + Cl (hydrogen chloride)	-119.0	-117.3
c1n[nH]c2c1COCO2 + O[N+](=O)[O-] (nitric acid) = O=[N+]([O-])c1n[nH]c2c1COCO2 + O (water)	-117.9	-112.3
C=CC=C(Oc1ccccc1)C(=O)C(=O)OC + [H][H] (hydrogen) = C=CC=C(Oc1ccccc1)C(O)C(=O)OC	-88.3	-50.8
C=CC=C(Oc1ccccc1)C(=O)C(=O)OC + C#N (hydrogen cyanide) = C=CC=C(Oc1ccccc1)C(O)(C#N)C(=O)OC	-38.6	8.5
C=CC=C(Oc1ccccc1)C(=O)C(=O)OC + ClCl (chlorine) = C=CC=C(Oc1cccc(Cl)c1)C(=O)C(=O)OC + Cl (hydrogen chloride)	-121.7	-118.2
C=CC=C(Oc1ccccc1)C(=O)C(=O)OC + CO (methanol) = C=CC=C(Oc1ccccc1)C(O)(OC)C(=O)OC	-49.7	5.4
CP(C)c1cccc(CC2CCC2)c1 + ClCl (chlorine) = CP(C)c1cc(Cl)cc(CC2CCC2)c1 + Cl (hydrogen chloride)	-124.7	-122.3
CP(C)c1cccc(CC2CCC2)c1 + ClCl (chlorine) = CP(C)c1cccc(CC2(Cl)CCC2)c1 + Cl (hydrogen chloride)	-140.0	-134.3
CP(C)c1cccc(CC2CCC2)c1 + O[N+](=O)[O-] (nitric acid) = CP(C)c1cc(CC2CCC2)cc([N+](=O)[O-])c1 + O (water)	-130.7	-123.5
CP(C)c1cccc(CC2CCC2)c1 + ClCl (chlorine) = CP(C)c1cccc(CC2CCC2)c1Cl + Cl (hydrogen chloride)	-123.8	-118.8
SC1C=C1Br + Cl (hydrogen chloride) = SC1CC1(Cl)Br	-141.2	-92.7
SC1C=C1Br + Br (hydrogen bromide) = SC1CC1(Br)Br	-147.7	-99.1
SC1C=C1Br + O (water) = OC1C(S)C1Br	-135.2	-85.7
SC1C=C1Br + [H][H] (hydrogen) = SC1CC1Br	-224.8	-184.9